**Calculated effects of one substituent (gas phase, 298.15 K, ±2 kJ/mol)**

Bond dissociation enthalpy

substituent     molecule                  product                              bond dissociation enthalpy (kJ/mol)
H               CC([SiH3])CN              [CH2]C(C)[SiH3] + [NH2]              350
cyanomethyl     N#CCCC([SiH3])CN          [CH2]C([SiH3])CCC#N + [NH2]          350
4-chlorophenyl  NCC([SiH3])Cc1ccc(Cl)cc1  [NH2] + [CH2]C([SiH3])Cc1ccc(Cl)cc1  351
4-pyridyl       NCC([SiH3])Cc1ccncc1      [NH2] + [CH2]C([SiH3])Cc1ccncc1      351
hydroxymethyl   NCC([SiH3])CCO            [NH2] + [CH2]C([SiH3])CCO            356
acetamido       CC(=O)NCC([SiH3])CN       [CH2]C([SiH3])CNC(C)=O + [NH2]       360

substituent  molecule                      product                          bond dissociation enthalpy (kJ/mol)
H            CC(=O)C(=O)CC(F)(F)F          C[C]=O + O=[C]CC(F)(F)F          309
cyano        N#CCC(=O)C(=O)CC(F)(F)F       N#CC[C]=O + O=[C]CC(F)(F)F       310
4-pyridyl    O=C(Cc1ccncc1)C(=O)CC(F)(F)F  O=[C]Cc1ccncc1 + O=[C]CC(F)(F)F  310
2-thienyl    O=C(Cc1cccs1)C(=O)CC(F)(F)F   O=[C]Cc1cccs1 + O=[C]CC(F)(F)F   312
2-furyl      O=C(Cc1ccco1)C(=O)CC(F)(F)F   O=[C]Cc1ccco1 + O=[C]CC(F)(F)F   312
2-oxopropyl  CC(=O)CCC(=O)C(=O)CC(F)(F)F   CC(=O)CC[C]=O + O=[C]CC(F)(F)F   318

Proton affinity

substituent     molecule                 product                       proton affinity (kJ/mol)
hydroxy         CC(=O)C(O)CO             CC(=O)C([OH2+])CO             816
chloromethyl    CC(=O)C(O)CCCl           CC(=O)C([OH2+])CCCl           823
vinyl           C=CCC(O)C(C)=O           C=CCC([OH2+])C(C)=O           826
4-chlorophenyl  CC(=O)C(O)Cc1ccc(Cl)cc1  CC(=O)C([OH2+])Cc1ccc(Cl)cc1  827
formyl          CC(=O)C(O)CC=O           CC(=O)C([OH2+])CC=O           833
phenyl          CC(=O)C(O)Cc1ccccc1      CC(=O)C([OH2+])Cc1ccccc1      840